Tautomers (calculated, gas phase, 298.15 K, ±1.9 kJ/mol):

tautomer A,tautomer B,ΔH (A to B) (kJ/mol),ΔG (A to B) (kJ/mol)
[O-][N+](O)=C1CCC(c2ccccc2)C(CO)C1,O=[N+]([O-])C1CCC(c2ccccc2)C(CO)C1,-50,-54
C#CC1CCCC1=C(O)O,C#CC1CCCC1C(=O)O,-90,-90
C#CC1CCCC1C(=C)O,C#CC1CCCC1C(C)=O,-49,-51
C#CC1CCCC1=C(C)O,C#CC1CCCC1C(C)=O,-35,-36
C#CC1CCCC1OC(=C)O,C#CC1CCCC1OC(C)=O,-106,-111
C#CC1CCCC1=[N+]([O-])O,C#CC1CCCC1[N+](=O)[O-],-45,-45
C=CC1CCCC1=C(O)OC,C=CC1CCCC1C(=O)OC,-103,-105
C=CC1CCCC1=C(C)O,C=CC1CCCC1C(C)=O,-34,-35
C=CC1CCCC1C(=C)O,C=CC1CCCC1C(C)=O,-50,-50
C=CC1CCCC1C(=N)O,C=CC1CCCC1C(N)=O,-53,-53
C=CC1CCCC1=C(N)O,C=CC1CCCC1C(N)=O,-91,-91